Distorted molecules, computed positions (Å), relaxed positions (Å), forces (eV/Å, ±0.009) and work on the way back, half of force times distance (eV). Atoms in the order of the SMILES, hydrogens last

N#Cc1ccc([C@@H]2O[C@H]2Oc2ccccc2)cc1

atom x y z x0 y0 z0 Fx Fy Fz work
N1 -5.929 -3.431 -2.340 -5.933 -3.428 -2.312 1.459 1.102 0.595 0.007
C2 -5.061 -2.711 -2.004 -5.084 -2.700 -2.011 -2.417 -1.618 -0.773 0.022
C3 -4.048 -1.812 -1.641 -4.034 -1.797 -1.640 1.030 1.403 0.389 0.018
C4 -4.288 -0.665 -0.856 -4.321 -0.689 -0.839 -2.137 -0.445 0.582 0.046
C5 -3.285 0.210 -0.478 -3.304 0.189 -0.498 -0.095 -0.699 -0.628 0.015
C6 -1.984 -0.035 -0.944 -2.000 -0.034 -0.939 -1.026 0.768 0.678 0.010
C7 -0.921 0.900 -0.548 -0.925 0.906 -0.537 0.585 -1.009 -0.121 -0.005
O8 0.333 0.776 -1.236 0.335 0.791 -1.227 0.022 -0.147 0.467 0.001
C9 0.263 0.438 0.161 0.282 0.460 0.146 0.431 1.857 -0.564 0.029
O10 0.880 1.330 1.024 0.872 1.331 1.027 -0.118 -0.559 -0.382 0.000
C11 2.230 1.105 1.245 2.214 1.123 1.267 -0.733 1.529 1.491 0.036
C12 3.062 0.445 0.389 3.035 0.411 0.401 -1.650 -1.102 -1.722 0.031
C13 4.371 0.262 0.749 4.381 0.253 0.728 1.575 -1.027 -1.694 0.030
C14 4.907 0.813 1.880 4.899 0.809 1.889 -0.548 0.123 0.090 0.002
C15 4.066 1.529 2.707 4.064 1.531 2.737 -0.362 0.897 1.417 0.023
C16 2.720 1.710 2.428 2.720 1.688 2.432 0.197 -1.013 -1.143 0.009
C17 -1.766 -1.127 -1.740 -1.721 -1.139 -1.740 2.371 -0.269 -1.065 0.055
C18 -2.756 -1.999 -2.110 -2.733 -2.019 -2.092 -0.107 -1.418 -0.262 0.011
H19 -5.350 -0.522 -0.505 -5.332 -0.522 -0.498 1.362 0.016 -0.361 0.011
H20 -3.546 1.052 0.135 -3.524 1.053 0.116 0.153 0.250 0.131 0.001
H21 -1.218 1.893 -0.354 -1.227 1.930 -0.346 -0.296 1.049 0.170 0.021
H22 0.444 -0.574 0.370 0.448 -0.590 0.368 0.128 -1.294 0.270 0.010
H23 2.618 0.019 -0.559 2.647 0.008 -0.522 0.853 0.525 1.175 0.031
H24 5.012 -0.311 0.048 5.023 -0.300 0.058 -0.412 0.462 0.634 0.003
H25 5.931 0.703 2.110 5.944 0.685 2.132 0.845 -0.157 0.233 0.009
H26 4.434 1.960 3.642 4.457 1.971 3.642 0.065 -0.128 -0.385 0.000
H27 2.045 2.238 3.076 2.053 2.239 3.079 -0.037 0.096 0.096 0.000
H28 -0.735 -1.279 -2.146 -0.713 -1.289 -2.100 -1.001 0.123 0.475 -0.001
H29 -2.519 -2.902 -2.695 -2.525 -2.874 -2.721 -0.136 0.682 0.208 0.007

Sum of the work: 0.432 eV. Energy above the relaxed shape: 0.434 eV

CC(=O)O[C@@H]1NC(=O)[C@@H]1B(O)O

atom x y z x0 y0 z0 Fx Fy Fz work
C1 0.899 -1.991 1.924 0.883 -2.010 2.081 -1.939 1.424 8.919 0.702
C2 -0.212 -1.511 1.301 -0.139 -1.388 1.187 -2.353 4.361 -6.992 0.581
O3 -1.320 -1.122 1.523 -1.270 -1.098 1.502 0.858 -1.174 0.890 -0.002
O4 0.315 -1.070 -0.170 0.357 -1.139 -0.038 1.128 -3.131 5.952 0.525
C5 -0.592 -0.585 -0.970 -0.575 -0.575 -0.970 -2.939 0.193 -2.029 -0.024
N6 0.195 -0.444 -2.216 0.077 -0.411 -2.243 -4.914 3.624 4.366 0.291
C7 -0.028 0.887 -2.197 0.059 0.961 -2.206 2.900 2.074 -2.955 0.216
O8 0.549 1.684 -2.927 0.538 1.811 -2.910 -0.909 0.418 0.367 0.035
C9 -0.797 1.063 -0.940 -0.744 0.964 -0.905 -1.673 -3.765 -0.289 0.137
B10 -0.096 1.814 0.246 -0.118 1.859 0.258 0.845 3.095 -4.063 0.036
O11 0.688 2.930 -0.090 0.682 2.899 -0.071 -0.301 -1.053 -0.886 0.009
O12 -0.420 1.680 1.481 -0.380 1.659 1.571 -1.067 -1.803 3.762 0.167
H13 1.404 -2.793 1.697 1.411 -2.805 1.561 2.408 -3.968 -2.192 0.181
H14 1.540 -1.219 2.374 1.609 -1.245 2.354 -0.216 0.067 -0.767 -0.001
H15 0.267 -2.320 2.977 0.399 -2.386 2.975 2.005 0.399 -2.154 0.121
H16 -1.635 -1.184 -1.011 -1.477 -1.179 -0.967 2.321 1.143 0.020 0.187
H17 0.530 -1.111 -2.759 0.607 -1.061 -2.801 1.918 -3.120 -3.192 0.063
H18 -1.928 1.167 -1.044 -1.779 1.266 -1.081 1.601 0.568 -0.009 0.148
H19 0.778 3.032 -1.075 0.830 2.965 -1.021 -0.107 -0.356 1.398 0.047
H20 -0.955 0.877 1.657 -0.972 0.917 1.727 0.433 1.008 -0.143 0.011

Sum of the work: 3.429 eV. Energy above the relaxed shape: 3.830 eV